Reaction enthalpies from bond strengths, calculated (gas phase, 298.15 K, bond dissociation enthalpies in kJ/mol, from a machine-learned potential, ±2 kJ/mol)

CC1CC(S)OC1=O + C → CS + CC1CCOC1=O; broken S-C in CC1CC(S)OC1=O 306, C-H in C 438; formed S-C in CS 311, C-H in CC1CCOC1=O 407; ΔH 744 - 718 = 26 kJ/mol